Enthalpies of isomers of C11H11FO2, computed (isolated molecules, 298.15 K, machine-learned potential, ±0.01 eV):

isomer	relative enthalpy (eV)
CC(=O)OC/C=C/c1cccc(F)c1	0.000
CC(=O)OC/C=C\c1cccc(F)c1	0.070